Reaction thermochemistry, computed (isolated molecules, 298.15 K, from a machine-learned potential, ±0.03 eV)

| reaction | type | reaction enthalpy (eV) |
| --- | --- | --- |
| O=C(O)c1nc(O)c[nH]1 + CO -> COC(=O)c1nc(O)c[nH]1 + O | esterification with methanol | -0.168 |
| O=C(O)c1nc(O)c[nH]1 -> Oc1c[nH]cn1 + O=C=O | loss of carbon dioxide | -0.101 |
| O=C(O)c1nc(O)c[nH]1 + C -> Cc1nc(O)c[nH]1 + O=CO | exchange of groups with methane | 0.400 |
| O=C(O)c1nc(O)c[nH]1 + CN -> CNC(=O)c1nc(O)c[nH]1 + O | condensation of the acid with methylamine | -0.469 |
| COC(=O)C1CC(C(=O)O)OC1=O + ClCl -> COC(=O)C1C(=O)OC(C(=O)O)C1Cl + Cl | chlorination of a saturated carbon | -1.138 |
| COC(=O)C1CC(C(=O)O)OC1=O + C -> COC(=O)C1CC(C)OC1=O + O=CO | exchange of groups with methane | 0.151 |
| COC(=O)C1CC(C(=O)O)OC1=O + CO -> COC(=O)C1CC(C(=O)OC)C(=O)O1 + O | esterification with methanol | -0.243 |
| COC(=O)C1CC(C(=O)O)OC1=O + C -> CC1CC(C(=O)O)OC1=O + COC=O | exchange of groups with methane | 0.267 |
| CN(C)CNC(=O)NCS(C)(=O)=O + O -> CN(C)CN + CS(=O)(=O)CNC(=O)O | hydrolysis of the C(=O)-N bond | 0.337 |
| CN(C)CNC(=O)NCS(C)(=O)=O + O -> CN(C)CNC(=O)O + CS(=O)(=O)CN | hydrolysis of the C(=O)-N bond | 0.287 |
| CN(C)CNC(=O)NCS(C)(=O)=O + ClCl -> CN(C)CNC(=O)NC(Cl)S(C)(=O)=O + Cl | chlorination of a saturated carbon | -1.076 |
| CN(C)CNC(=O)NCS(C)(=O)=O + ClCl -> CN(C)CNC(=O)NCS(=O)(=O)CCl + Cl | chlorination of a saturated carbon | -0.880 |
| C=CCCP(=O)(O)O + ClCl -> C=CCC(Cl)P(=O)(O)O + Cl | chlorination of a saturated carbon | -1.100 |
| C=CCCP(=O)(O)O + C=CC=C -> O=P(O)(O)CCC1CC=CCC1 | Diels-Alder reaction with 1,3-butadiene | -1.729 |
| C=CCCP(=O)(O)O + O -> CC(O)CCP(=O)(O)O | addition of water to the C=C bond | -0.758 |
| C=CCCP(=O)(O)O + C -> C=CC + CCP(=O)(O)O | exchange of groups with methane | 0.092 |
| N#CC(Br)CS + O -> NC(=O)C(Br)CS | addition of water to the C≡N bond | -0.971 |
| N#CC(Br)CS + ClCl -> N#CC(Br)C(S)Cl + Cl | chlorination of a saturated carbon | -1.060 |
| N#CC(Br)CS + N -> N#CC(N)CS + Br | exchange of bromine for amino | -0.019 |
| N#CC(Br)CS + C -> CC(Br)C#N + CS | exchange of groups with methane | 0.137 |
| CSCOC(=O)C=C[SiH3] + [H][H] -> CSCOC(=O)CC[SiH3] | hydrogenation of the C=C bond | -1.207 |
| CSCOC(=O)C=C[SiH3] + O -> CSCOC(=O)C(O)C[SiH3] | addition of water to the C=C bond | -0.403 |
| CSCOC(=O)C=C[SiH3] + O -> CSCO + O=C(O)C=C[SiH3] | hydrolysis of the C(=O)-O bond | 0.100 |
| CSCOC(=O)C=C[SiH3] + C=CC=C -> CSCOC(=O)C1CC=CCC1[SiH3] | Diels-Alder reaction with 1,3-butadiene | -1.570 |
| C=Cc1ccncc1-c1ccccc1 + C -> C=C + Cc1ccncc1-c1ccccc1 | exchange of groups with methane | 0.279 |
| C=Cc1ccncc1-c1ccccc1 + O -> OCCc1ccncc1-c1ccccc1 | addition of water to the C=C bond | -0.317 |
| C=Cc1ccncc1-c1ccccc1 + Br -> BrCCc1ccncc1-c1ccccc1 | addition of hydrogen bromide to the C=C bond | -0.655 |
| C=Cc1ccncc1-c1ccccc1 + Cl -> ClCCc1ccncc1-c1ccccc1 | addition of hydrogen chloride to the C=C bond | -0.556 |
| COCC(=O)CC(=O)[Si](C)(C)C + C -> CC(=O)CC(=O)[Si](C)(C)C + COC | exchange of groups with methane | 0.149 |
| COCC(=O)CC(=O)[Si](C)(C)C + C#N -> COCC(O)(C#N)CC(=O)[Si](C)(C)C | addition of hydrogen cyanide to the carbonyl group | -0.583 |
| COCC(=O)CC(=O)[Si](C)(C)C + [H][H] -> COCC(=O)CC(O)[Si](C)(C)C | hydrogenation of the C=O bond | -0.821 |
| COCC(=O)CC(=O)[Si](C)(C)C + C -> CC(=O)[Si](C)(C)C + COCC(C)=O | exchange of groups with methane | 0.129 |
| CC(=O)OCC(C)CCc1ccccc1 + C -> CC(C)CCc1ccccc1 + COC(C)=O | exchange of groups with methane | 0.240 |
| CC(=O)OCC(C)CCc1ccccc1 + O[N+](=O)[O-] -> CC(=O)OCC(C)CCc1cccc([N+](=O)[O-])c1 + O | nitration of the aromatic ring with nitric acid | -1.382 |
| CC(=O)OCC(C)CCc1ccccc1 + O -> CC(=O)O + CC(CO)CCc1ccccc1 | hydrolysis of the C(=O)-O bond | 0.202 |
| CC(=O)OCC(C)CCc1ccccc1 + O[N+](=O)[O-] -> CC(=O)OCC(C)CCc1ccc([N+](=O)[O-])cc1 + O | nitration of the aromatic ring with nitric acid | -1.338 |
| CC(C)(C)CC(=O)CC=O + C#N -> CC(C)(C)CC(O)(C#N)CC=O | addition of hydrogen cyanide to the carbonyl group | -0.453 |
| CC(C)(C)CC(=O)CC=O + ClCl -> CC(C)(C)CC(=O)C(Cl)C=O + Cl | chlorination of a saturated carbon | -1.093 |
| CC(C)(C)CC(=O)CC=O + CO -> COC(O)CC(=O)CC(C)(C)C | addition of methanol to the carbonyl group | -0.641 |
| CC(C)(C)CC(=O)CC=O + ClCl -> CC(C)(CCl)CC(=O)CC=O + Cl | chlorination of a saturated carbon | -1.289 |
| C#CCNc1cccc(C=O)c1 + NO -> C#CCNc1cccc(C=NO)c1 + O | oxime formation | -0.529 |
| C#CCNc1cccc(C=O)c1 + CN -> C#CCNc1cccc(C=NC)c1 + O | imine formation with methylamine | -0.214 |
| C#CCNc1cccc(C=O)c1 + C -> C#CCNc1cccc(C)c1 + C=O | exchange of groups with methane | 0.573 |
| C#CCNc1cccc(C=O)c1 + OO -> C#CCNc1cccc(C(=O)O)c1 + O | oxidation of the C(=O)-H group with hydrogen peroxide | -3.766 |
| CC(=O)OCC(=O)c1cccc(S(C)(=O)=O)c1 + NO -> CC(=O)OCC(=NO)c1cccc(S(C)(=O)=O)c1 + O | oxime formation | -0.491 |
| CC(=O)OCC(=O)c1cccc(S(C)(=O)=O)c1 + O -> CC(=O)O + CS(=O)(=O)c1cccc(C(=O)CO)c1 | hydrolysis of the C(=O)-O bond | 0.039 |
| CC(=O)OCC(=O)c1cccc(S(C)(=O)=O)c1 + ClCl -> CC(=O)OC(Cl)C(=O)c1cccc(S(C)(=O)=O)c1 + Cl | chlorination of a saturated carbon | -1.120 |
| CC(=O)OCC(=O)c1cccc(S(C)(=O)=O)c1 + C -> CC(=O)c1cccc(S(C)(=O)=O)c1 + COC(C)=O | exchange of groups with methane | 0.092 |